**Reaction enthalpies from bond strengths (calculated, isolated molecules, 298.15 K, bond dissociation enthalpies in kcal/mol, ±0.5 kcal/mol)**

Cc1nc(C(C)(C)C)cs1 + ClCl -> Cc1nc(C(C)(C)Cl)cs1 + CCl: ΔH -24.4 kcal/mol
  broken: C-C in Cc1nc(C(C)(C)C)cs1 74.2, Cl-Cl in ClCl 57.8
  formed: C-Cl in Cc1nc(C(C)(C)Cl)cs1 72.8, C-Cl in CCl 83.6